**Calculated enthalpies of isomers (gas phase, 298.15 K, machine-learned potential, ±1.2 kJ/mol)**

C10H9F3O:

isomer: enthalpy above the lowest of these (kJ/mol)
FC(F)(F)[C@H]1C[C@@H]1Oc1ccccc1: 0.0
FC(F)(F)[C@H]1C[C@H]1Oc1ccccc1: 12.4

C3H5FN2O:

N/C=N\C(=O)CF: 0.0
N#C[C@](O)(F)CN: 27.1
NC(=O)[C@H]1N[C@@H]1F: 44.6
N#C[C@](N)(O)CF: 45.2
NC(=O)[C@H]1C[N@]1F: 228.1